# Conformers (calculated, isolated molecules, atoms numbered as in the SMILES, hydrogens last, machine-learned potential, ±0.1 kcal/mol)

## CC(C)[C@@H]1CNC1=O

| conformer | shape | relative energy (kcal/mol) |
| --- | --- | --- |
| 1 | C1-C2-C4-C5 -69° | 0.00 |
| 2 | C1-C2-C4-C5 54° | 0.46 |

## N[C@@H](NO)C(=O)O

| conformer | shape | relative energy (kcal/mol) |
| --- | --- | --- |
| 1 | H8-N1-C2-N3 -34°; N1-C2-N3-O4 -81°; C2-N3-O4-H12 130°; N1-C2-C5-O6 -162°; C2-C5-O7-H13 -4°; hydrogen bond O7-H···N1 1.95 Å | 0.00 |
| 2 | H8-N1-C2-N3 100°; N1-C2-N3-O4 46°; C2-N3-O4-H12 -39°; N1-C2-C5-O6 30°; C2-C5-O7-H13 11°; hydrogen bond N1-H···O6 2.21 Å; hydrogen bond O4-H···N1 2.07 Å | 0.29 |
| 3 | H8-N1-C2-N3 -64°; N1-C2-N3-O4 -55°; C2-N3-O4-H12 -123°; N1-C2-C5-O6 -57°; C2-C5-O7-H13 179° | 2.19 |

## NS(=O)(=O)/C(=N/O)[C@@H]1CCC[C@@H]2CS[C@@H](CO)[C@@H]21

| conformer | shape | relative energy (kcal/mol) |
| --- | --- | --- |
| 1 | H19-N1-S2-O3 -172°; N1-S2-C5-N6 -27°; C5-N6-O7-H21 179°; S2-C5-C8-C9 20°; S14-C15-C16-O17 -168°; C5 on C8 equatorial; C13 on C12 equatorial; C15 on C18 axial; hydrogen bond N1-H···O17 2.28 Å; hydrogen bond O17-H···O4 1.99 Å | 0.00 |
| 2 | H19-N1-S2-O3 -178°; N1-S2-C5-N6 5°; C5-N6-O7-H21 177°; S2-C5-C8-C9 -136°; S14-C15-C16-O17 -59°; C5 on C8 equatorial; C13 on C12 equatorial; C15 on C18 axial | 2.18 |
| 3 | H19-N1-S2-O3 13°; N1-S2-C5-N6 104°; C5-N6-O7-H21 179°; S2-C5-C8-C9 26°; S14-C15-C16-O17 -55°; C5 on C8 equatorial; C13 on C12 equatorial; C15 on C18 axial | 5.41 |
| 4 | H19-N1-S2-O3 -23°; N1-S2-C5-N6 -136°; C5-N6-O7-H21 178°; S2-C5-C8-C9 23°; S14-C15-C16-O17 -79°; C5 on C8 equatorial; C13 on C12 equatorial; C15 on C18 axial; hydrogen bond N1-H···O17 2.24 Å | 5.84 |
| 5 | H19-N1-S2-O3 10°; N1-S2-C5-N6 104°; C5-N6-O7-H21 176°; S2-C5-C8-C9 23°; S14-C15-C16-O17 73°; C5 on C8 equatorial; C13 on C12 equatorial; C15 on C18 axial | 7.12 |

## NS(=O)(=O)/C(=N/O)[C@@H]1CCC[C@@H]2CS[C@@H](CO)[C@H]21

| conformer | shape | relative energy (kcal/mol) |
| --- | --- | --- |
| 1 | H19-N1-S2-O3 50°; N1-S2-C5-N6 11°; C5-N6-O7-H21 -178°; S2-C5-C8-C9 79°; S14-C15-C16-O17 -54°; C5 on C8 equatorial; C13 on C12 equatorial; C15 on C18 equatorial | 0.00 |
| 2 | H19-N1-S2-O3 -178°; N1-S2-C5-N6 -2°; C5-N6-O7-H21 180°; S2-C5-C8-C9 -95°; S14-C15-C16-O17 58°; C5 on C8 equatorial; C13 on C12 equatorial; C15 on C18 equatorial | 0.23 |
| 3 | H19-N1-S2-O3 -177°; N1-S2-C5-N6 15°; C5-N6-O7-H21 180°; S2-C5-C8-C9 83°; S14-C15-C16-O17 69°; C5 on C8 equatorial; C13 on C12 equatorial; C15 on C18 equatorial | 2.03 |
| 4 | H19-N1-S2-O3 138°; N1-S2-C5-N6 -3°; C5-N6-O7-H21 -180°; S2-C5-C8-C9 -95°; S14-C15-C16-O17 58°; C5 on C8 equatorial; C13 on C12 equatorial; C15 on C18 equatorial | 2.42 |

## NS(=O)(=O)/C(=N/O)[C@@H]1CCC[C@@H]2CS[C@H](CO)[C@@H]21

| conformer | shape | relative energy (kcal/mol) |
| --- | --- | --- |
| 1 | H19-N1-S2-O3 179°; N1-S2-C5-N6 -18°; C5-N6-O7-H21 179°; S2-C5-C8-C9 -165°; S14-C15-C16-O17 59°; C5 on C8 equatorial; C13 on C12 equatorial; C15 on C18 axial | 0.00 |
| 2 | H19-N1-S2-O3 173°; N1-S2-C5-N6 -73°; C5-N6-O7-H21 176°; S2-C5-C8-C9 29°; S14-C15-C16-O17 77°; C5 on C8 equatorial; C13 on C12 equatorial; C15 on C18 axial; hydrogen bond N1-H···O17 2.14 Å | 1.45 |
| 3 | H19-N1-S2-O3 12°; N1-S2-C5-N6 88°; C5-N6-O7-H21 -179°; S2-C5-C8-C9 -159°; S14-C15-C16-O17 58°; C5 on C8 equatorial; C13 on C12 equatorial; C15 on C18 axial | 2.35 |

## NS(=O)(=O)/C(=N/O)[C@@H]1CCC[C@H]2CS[C@@H](CO)[C@@H]21

| conformer | shape | relative energy (kcal/mol) |
| --- | --- | --- |
| 1 | H19-N1-S2-O3 48°; N1-S2-C5-N6 -4°; C5-N6-O7-H21 177°; S2-C5-C8-C9 34°; S14-C15-C16-O17 56°; C5 on C8 axial; C13 on C12 equatorial; C15 on C18 equatorial | 0.00 |
| 2 | H19-N1-S2-O3 49°; N1-S2-C5-N6 -3°; C5-N6-O7-H21 178°; S2-C5-C8-C9 -96°; S14-C15-C16-O17 60°; C5 on C8 axial; C13 on C12 equatorial; C15 on C18 equatorial | 1.64 |
| 3 | H19-N1-S2-O3 50°; N1-S2-C5-N6 -4°; C5-N6-O7-H21 -177°; S2-C5-C8-C9 94°; S14-C15-C16-O17 -175°; C5 on C8 axial; C13 on C12 equatorial; C15 on C18 equatorial | 3.74 |
| 4 | H19-N1-S2-O3 -123°; N1-S2-C5-N6 110°; C5-N6-O7-H21 178°; S2-C5-C8-C9 38°; S14-C15-C16-O17 56°; C5 on C8 axial; C13 on C12 equatorial; C15 on C18 equatorial | 4.42 |
| 5 | H19-N1-S2-O3 -179°; N1-S2-C5-N6 7°; C5-N6-O7-H21 177°; S2-C5-C8-C9 -109°; S14-C15-C16-O17 -59° | 4.48 |